Enthalpies of isomers of C12H11NO3 (calculated, gas phase, 298.15 K, ±3 kJ/mol)

| isomer | ΔH relative to the lowest isomer listed (kJ/mol) |
| --- | --- |
| COC(=O)c1cccc2nccc(OC)c12 | 0.0 |
| COC(=O)c1ccc2cccnc2c1OC | 12.4 |